Reaction enthalpies from bond strengths, calculated (gas phase, 298.15 K, bond dissociation enthalpies in kJ/mol, machine-learned potential, ±2 kJ/mol):

COC(=O)OCC1CC1 + hydrogen peroxide (OO) -> O=C(OCO)OCC1CC1 + water (O): ΔH -292.7 kJ/mol
  broken: C-H in COC(=O)OCC1CC1 417.2, O-O in hydrogen peroxide (OO) 209.5
  formed: C-O in O=C(OCO)OCC1CC1 423.0, H-O in water (O) 496.4